Computed conformers (isolated molecules, atoms numbered as in the SMILES, hydrogens last, ±0.4 kJ/mol)

O=C(O)C/C=N\CO

| conformer | shape | energy above the lowest (kJ/mol) |
| --- | --- | --- |
| 1 | O1-C2-O3-H9 1°; O1-C2-C4-C5 -77°; C2-C4-C5-N6 80°; C5-N6-C7-O8 6°; N6-C7-O8-H15 -72°; hydrogen bond O8-H···O1 1.92 Å | 0.0 |
| 2 | O1-C2-O3-H9 0°; O1-C2-C4-C5 -2°; C2-C4-C5-N6 179°; C5-N6-C7-O8 172°; N6-C7-O8-H15 20° | 6.2 |
| 3 | O1-C2-O3-H9 -177°; O1-C2-C4-C5 105°; C2-C4-C5-N6 106°; C5-N6-C7-O8 -70°; N6-C7-O8-H15 -72°; hydrogen bond O3-H···O8 1.81 Å | 9.7 |
| 4 | O1-C2-O3-H9 1°; O1-C2-C4-C5 -119°; C2-C4-C5-N6 119°; C5-N6-C7-O8 -167°; N6-C7-O8-H15 -30° | 10.8 |
| 5 | O1-C2-O3-H9 -1°; O1-C2-C4-C5 123°; C2-C4-C5-N6 -125°; C5-N6-C7-O8 168°; N6-C7-O8-H15 29° | 10.8 |

CC(=O)c1cc(S(N)(=O)=O)c(C(C)=O)nc1Cl

| conformer | shape | energy above the lowest (kJ/mol) |
| --- | --- | --- |
| 1 | C1-C2-C4-C5 -143°; C5-C6-S7-N8 -108°; C6-S7-N8-H22 -84°; C6-C11-C12-C13 144°; hydrogen bond N8-H···O14 2.14 Å | 0.0 |
| 2 | C1-C2-C4-C5 36°; C5-C6-S7-N8 109°; C6-S7-N8-H22 83°; C6-C11-C12-C13 -149°; hydrogen bond N8-H···O14 2.11 Å | 2.9 |
| 3 | C1-C2-C4-C5 35°; C5-C6-S7-N8 -110°; C6-S7-N8-H22 -84°; C6-C11-C12-C13 147°; hydrogen bond N8-H···O14 2.11 Å | 3.8 |

CNC(=O)NCS(C)(=O)=O

| conformer | shape | energy above the lowest (kJ/mol) |
| --- | --- | --- |
| 1 | C1-N2-C3-O4 10°; N2-C3-N5-C6 -170°; C3-N5-C6-S7 91°; N5-C6-S7-C8 -73° | 0.0 |
| 2 | C1-N2-C3-O4 1°; N2-C3-N5-C6 170°; C3-N5-C6-S7 -91°; N5-C6-S7-C8 76° | 2.0 |
| 3 | C1-N2-C3-O4 -170°; N2-C3-N5-C6 169°; C3-N5-C6-S7 -92°; N5-C6-S7-C8 72° | 3.1 |
| 4 | C1-N2-C3-O4 6°; N2-C3-N5-C6 -29°; C3-N5-C6-S7 97°; N5-C6-S7-C8 55°; hydrogen bond N2-H···O9 1.99 Å | 5.3 |
| 5 | C1-N2-C3-O4 -3°; N2-C3-N5-C6 32°; C3-N5-C6-S7 -97°; N5-C6-S7-C8 -54°; hydrogen bond N2-H···O10 1.99 Å | 7.8 |

C[C@H](CCC(=O)O)C1CC1

| conformer | shape | energy above the lowest (kJ/mol) |
| --- | --- | --- |
| 1 | C1-C2-C3-C4 178°; C2-C3-C4-C5 -66°; C3-C4-C5-O6 -18°; C4-C5-O7-H19 177°; C1-C2-C8-C9 -148° | 0.0 |
| 2 | C1-C2-C3-C4 62°; C2-C3-C4-C5 176°; C3-C4-C5-O6 5°; C4-C5-O7-H19 -179°; C1-C2-C8-C9 -83° | 3.6 |
| 3 | C1-C2-C3-C4 58°; C2-C3-C4-C5 -85°; C3-C4-C5-O6 -28°; C4-C5-O7-H19 177°; C1-C2-C8-C9 -153° | 4.8 |
| 4 | C1-C2-C3-C4 177°; C2-C3-C4-C5 -178°; C3-C4-C5-O6 -89°; C4-C5-O7-H19 -177°; C1-C2-C8-C9 -76° | 5.2 |
| 5 | C1-C2-C3-C4 -63°; C2-C3-C4-C5 -179°; C3-C4-C5-O6 0°; C4-C5-O7-H19 -180°; C1-C2-C8-C9 -86° | 5.3 |

O[C@H]1C[C@H]2CC[C@@H](OC(F)(F)F)[C@H]2CCS1

| conformer | shape | energy above the lowest (kJ/mol) |
| --- | --- | --- |
| 1 | H17-O1-C2-C3 -169°; C6-C7-O8-C9 -154°; C7-O8-C9-F10 -57° | 0.0 |
| 2 | H17-O1-C2-C3 -170°; C6-C7-O8-C9 -92°; C7-O8-C9-F10 -64° | 0.8 |
| 3 | H17-O1-C2-C3 -178°; C6-C7-O8-C9 -104°; C7-O8-C9-F10 -64° | 0.9 |
| 4 | H17-O1-C2-C3 -174°; C6-C7-O8-C9 -161°; C7-O8-C9-F10 59° | 4.7 |

O[C@H]1C[C@@H]2CC[C@H](OC(F)(F)F)[C@H]2CCS1

| conformer | shape | energy above the lowest (kJ/mol) |
| --- | --- | --- |
| 1 | H17-O1-C2-C3 -178°; C6-C7-O8-C9 95°; C7-O8-C9-F10 63° | 0.0 |
| 2 | H17-O1-C2-C3 -179°; C6-C7-O8-C9 153°; C7-O8-C9-F10 176° | 4.7 |
| 3 | H17-O1-C2-C3 -179°; C6-C7-O8-C9 100°; C7-O8-C9-F10 63° | 6.0 |
| 4 | H17-O1-C2-C3 -176°; C6-C7-O8-C9 90°; C7-O8-C9-F10 -55° | 10.8 |
| 5 | H17-O1-C2-C3 178°; C6-C7-O8-C9 92°; C7-O8-C9-F10 65° | 11.2 |